**Deprotonation enthalpies of CC(C)N1CC(C(=O)O)CC1=O, calculated (gas phase, 298.15 K, ±0.02 eV)**

| ion formed | atom | deprotonation enthalpy (eV) |
| --- | --- | --- |
| CC(C)N1CC(C(=O)[O-])CC1=O | O | 14.558 |
| CC(C)N1C[C-](C(=O)O)CC1=O | C | 15.525 |
| CC(C)N1CC(C(=O)O)[CH-]C1=O | C | 15.602 |